Conformers of CC(C)(C)C/C(O)=C\S (calculated, isolated molecules, atoms numbered as in the SMILES, hydrogens last, from a machine-learned potential, ±0.1 kcal/mol)

conformer: shape | ΔE (kcal/mol)
1: C1-C2-C5-C6 62°; C2-C5-C6-O7 -80°; C5-C6-O7-H21 -180°; C6-C8-S9-H23 -98° | 0.00
2: C1-C2-C5-C6 178°; C2-C5-C6-O7 -81°; C5-C6-O7-H21 0°; C6-C8-S9-H23 127° | 0.54
3: C1-C2-C5-C6 178°; C2-C5-C6-O7 -80°; C5-C6-O7-H21 1°; C6-C8-S9-H23 -103° | 1.04